**Torsional energies, calculated (isolated molecules, the rest relaxed at each angle, atoms numbered as in the SMILES, hydrogens last, machine-learned potential, ±0.4 kJ/mol)**

N#C[C@@H]1CC[C@@H](CCl)C1=O

{"c5_c6_c7_cl8_angle_degrees": -165, "energy_kj_per_mol": 14}
{"c5_c6_c7_cl8_angle_degrees": -150, "energy_kj_per_mol": 15}
{"c5_c6_c7_cl8_angle_degrees": -135, "energy_kj_per_mol": 17}
{"c5_c6_c7_cl8_angle_degrees": -120, "energy_kj_per_mol": 17}
{"c5_c6_c7_cl8_angle_degrees": -105, "energy_kj_per_mol": 13}
{"c5_c6_c7_cl8_angle_degrees": -90, "energy_kj_per_mol": 8}
{"c5_c6_c7_cl8_angle_degrees": -75, "energy_kj_per_mol": 3}
{"c5_c6_c7_cl8_angle_degrees": -60, "energy_kj_per_mol": 3}
{"c5_c6_c7_cl8_angle_degrees": -45, "energy_kj_per_mol": 6}
{"c5_c6_c7_cl8_angle_degrees": -30, "energy_kj_per_mol": 12}
{"c5_c6_c7_cl8_angle_degrees": -15, "energy_kj_per_mol": 17}
{"c5_c6_c7_cl8_angle_degrees": 0, "energy_kj_per_mol": 18}
{"c5_c6_c7_cl8_angle_degrees": 15, "energy_kj_per_mol": 14}
{"c5_c6_c7_cl8_angle_degrees": 30, "energy_kj_per_mol": 8}
{"c5_c6_c7_cl8_angle_degrees": 45, "energy_kj_per_mol": 2}
{"c5_c6_c7_cl8_angle_degrees": 60, "energy_kj_per_mol": 0}
{"c5_c6_c7_cl8_angle_degrees": 75, "energy_kj_per_mol": 4}
{"c5_c6_c7_cl8_angle_degrees": 90, "energy_kj_per_mol": 13}
{"c5_c6_c7_cl8_angle_degrees": 105, "energy_kj_per_mol": 24}
{"c5_c6_c7_cl8_angle_degrees": 120, "energy_kj_per_mol": 32}
{"c5_c6_c7_cl8_angle_degrees": 135, "energy_kj_per_mol": 34}
{"c5_c6_c7_cl8_angle_degrees": 150, "energy_kj_per_mol": 30}
{"c5_c6_c7_cl8_angle_degrees": 165, "energy_kj_per_mol": 23}
{"c5_c6_c7_cl8_angle_degrees": 180, "energy_kj_per_mol": 18}

CC(=O)/N=C/c1cccs1

{"n4_c5_c6_c7_angle_degrees": -165, "energy_kj_per_mol": 0}
{"n4_c5_c6_c7_angle_degrees": -150, "energy_kj_per_mol": 5}
{"n4_c5_c6_c7_angle_degrees": -135, "energy_kj_per_mol": 13}
{"n4_c5_c6_c7_angle_degrees": -120, "energy_kj_per_mol": 23}
{"n4_c5_c6_c7_angle_degrees": -105, "energy_kj_per_mol": 32}
{"n4_c5_c6_c7_angle_degrees": -90, "energy_kj_per_mol": 35}
{"n4_c5_c6_c7_angle_degrees": -75, "energy_kj_per_mol": 31}
{"n4_c5_c6_c7_angle_degrees": -60, "energy_kj_per_mol": 24}
{"n4_c5_c6_c7_angle_degrees": -45, "energy_kj_per_mol": 16}
{"n4_c5_c6_c7_angle_degrees": -30, "energy_kj_per_mol": 10}
{"n4_c5_c6_c7_angle_degrees": -15, "energy_kj_per_mol": 6}
{"n4_c5_c6_c7_angle_degrees": 0, "energy_kj_per_mol": 7}
{"n4_c5_c6_c7_angle_degrees": 15, "energy_kj_per_mol": 6}
{"n4_c5_c6_c7_angle_degrees": 30, "energy_kj_per_mol": 10}
{"n4_c5_c6_c7_angle_degrees": 45, "energy_kj_per_mol": 16}
{"n4_c5_c6_c7_angle_degrees": 60, "energy_kj_per_mol": 24}
{"n4_c5_c6_c7_angle_degrees": 75, "energy_kj_per_mol": 31}
{"n4_c5_c6_c7_angle_degrees": 90, "energy_kj_per_mol": 35}
{"n4_c5_c6_c7_angle_degrees": 105, "energy_kj_per_mol": 32}
{"n4_c5_c6_c7_angle_degrees": 120, "energy_kj_per_mol": 23}
{"n4_c5_c6_c7_angle_degrees": 135, "energy_kj_per_mol": 13}
{"n4_c5_c6_c7_angle_degrees": 150, "energy_kj_per_mol": 5}
{"n4_c5_c6_c7_angle_degrees": 165, "energy_kj_per_mol": 0}
{"n4_c5_c6_c7_angle_degrees": 180, "energy_kj_per_mol": 0}

CC(C)(C)CO[SiH3]

{"c1_c2_c5_o6_angle_degrees": -165, "energy_kj_per_mol": 3}
{"c1_c2_c5_o6_angle_degrees": -150, "energy_kj_per_mol": 11}
{"c1_c2_c5_o6_angle_degrees": -135, "energy_kj_per_mol": 20}
{"c1_c2_c5_o6_angle_degrees": -120, "energy_kj_per_mol": 24}
{"c1_c2_c5_o6_angle_degrees": -105, "energy_kj_per_mol": 20}
{"c1_c2_c5_o6_angle_degrees": -90, "energy_kj_per_mol": 11}
{"c1_c2_c5_o6_angle_degrees": -75, "energy_kj_per_mol": 3}
{"c1_c2_c5_o6_angle_degrees": -60, "energy_kj_per_mol": 0}
{"c1_c2_c5_o6_angle_degrees": -45, "energy_kj_per_mol": 3}
{"c1_c2_c5_o6_angle_degrees": -30, "energy_kj_per_mol": 11}
{"c1_c2_c5_o6_angle_degrees": -15, "energy_kj_per_mol": 20}
{"c1_c2_c5_o6_angle_degrees": 0, "energy_kj_per_mol": 24}
{"c1_c2_c5_o6_angle_degrees": 15, "energy_kj_per_mol": 20}
{"c1_c2_c5_o6_angle_degrees": 30, "energy_kj_per_mol": 11}
{"c1_c2_c5_o6_angle_degrees": 45, "energy_kj_per_mol": 3}
{"c1_c2_c5_o6_angle_degrees": 60, "energy_kj_per_mol": 0}
{"c1_c2_c5_o6_angle_degrees": 75, "energy_kj_per_mol": 3}
{"c1_c2_c5_o6_angle_degrees": 90, "energy_kj_per_mol": 11}
{"c1_c2_c5_o6_angle_degrees": 105, "energy_kj_per_mol": 20}
{"c1_c2_c5_o6_angle_degrees": 120, "energy_kj_per_mol": 24}
{"c1_c2_c5_o6_angle_degrees": 135, "energy_kj_per_mol": 20}
{"c1_c2_c5_o6_angle_degrees": 150, "energy_kj_per_mol": 11}
{"c1_c2_c5_o6_angle_degrees": 165, "energy_kj_per_mol": 3}
{"c1_c2_c5_o6_angle_degrees": 180, "energy_kj_per_mol": 0}

C[S@@](=O)[C@@H]1C=COC1

{"c1_s2_c4_c5_angle_degrees": -165, "energy_kj_per_mol": 8}
{"c1_s2_c4_c5_angle_degrees": -150, "energy_kj_per_mol": 12}
{"c1_s2_c4_c5_angle_degrees": -135, "energy_kj_per_mol": 17}
{"c1_s2_c4_c5_angle_degrees": -120, "energy_kj_per_mol": 20}
{"c1_s2_c4_c5_angle_degrees": -105, "energy_kj_per_mol": 19}
{"c1_s2_c4_c5_angle_degrees": -90, "energy_kj_per_mol": 14}
{"c1_s2_c4_c5_angle_degrees": -75, "energy_kj_per_mol": 10}
{"c1_s2_c4_c5_angle_degrees": -60, "energy_kj_per_mol": 8}
{"c1_s2_c4_c5_angle_degrees": -45, "energy_kj_per_mol": 10}
{"c1_s2_c4_c5_angle_degrees": -30, "energy_kj_per_mol": 13}
{"c1_s2_c4_c5_angle_degrees": -15, "energy_kj_per_mol": 16}
{"c1_s2_c4_c5_angle_degrees": 0, "energy_kj_per_mol": 16}
{"c1_s2_c4_c5_angle_degrees": 15, "energy_kj_per_mol": 12}
{"c1_s2_c4_c5_angle_degrees": 30, "energy_kj_per_mol": 6}
{"c1_s2_c4_c5_angle_degrees": 45, "energy_kj_per_mol": 1}
{"c1_s2_c4_c5_angle_degrees": 60, "energy_kj_per_mol": 0}
{"c1_s2_c4_c5_angle_degrees": 75, "energy_kj_per_mol": 3}
{"c1_s2_c4_c5_angle_degrees": 90, "energy_kj_per_mol": 10}
{"c1_s2_c4_c5_angle_degrees": 105, "energy_kj_per_mol": 18}
{"c1_s2_c4_c5_angle_degrees": 120, "energy_kj_per_mol": 24}
{"c1_s2_c4_c5_angle_degrees": 135, "energy_kj_per_mol": 25}
{"c1_s2_c4_c5_angle_degrees": 150, "energy_kj_per_mol": 21}
{"c1_s2_c4_c5_angle_degrees": 165, "energy_kj_per_mol": 14}
{"c1_s2_c4_c5_angle_degrees": 180, "energy_kj_per_mol": 8}

C[S@@](=O)CC(=O)Cl

{"c1_s2_c4_c5_angle_degrees": -165, "energy_kj_per_mol": 9}
{"c1_s2_c4_c5_angle_degrees": -150, "energy_kj_per_mol": 13}
{"c1_s2_c4_c5_angle_degrees": -135, "energy_kj_per_mol": 16}
{"c1_s2_c4_c5_angle_degrees": -120, "energy_kj_per_mol": 16}
{"c1_s2_c4_c5_angle_degrees": -105, "energy_kj_per_mol": 12}
{"c1_s2_c4_c5_angle_degrees": -90, "energy_kj_per_mol": 9}
{"c1_s2_c4_c5_angle_degrees": -75, "energy_kj_per_mol": 7}
{"c1_s2_c4_c5_angle_degrees": -60, "energy_kj_per_mol": 6}
{"c1_s2_c4_c5_angle_degrees": -45, "energy_kj_per_mol": 6}
{"c1_s2_c4_c5_angle_degrees": -30, "energy_kj_per_mol": 9}
{"c1_s2_c4_c5_angle_degrees": -15, "energy_kj_per_mol": 11}
{"c1_s2_c4_c5_angle_degrees": 0, "energy_kj_per_mol": 12}
{"c1_s2_c4_c5_angle_degrees": 15, "energy_kj_per_mol": 9}
{"c1_s2_c4_c5_angle_degrees": 30, "energy_kj_per_mol": 4}
{"c1_s2_c4_c5_angle_degrees": 45, "energy_kj_per_mol": 1}
{"c1_s2_c4_c5_angle_degrees": 60, "energy_kj_per_mol": 0}
{"c1_s2_c4_c5_angle_degrees": 75, "energy_kj_per_mol": 1}
{"c1_s2_c4_c5_angle_degrees": 90, "energy_kj_per_mol": 3}
{"c1_s2_c4_c5_angle_degrees": 105, "energy_kj_per_mol": 8}
{"c1_s2_c4_c5_angle_degrees": 120, "energy_kj_per_mol": 11}
{"c1_s2_c4_c5_angle_degrees": 135, "energy_kj_per_mol": 11}
{"c1_s2_c4_c5_angle_degrees": 150, "energy_kj_per_mol": 10}
{"c1_s2_c4_c5_angle_degrees": 165, "energy_kj_per_mol": 9}
{"c1_s2_c4_c5_angle_degrees": 180, "energy_kj_per_mol": 8}